Computed torsional profiles of C=C(C#CC)[C@@H]1CO1 (isolated molecules, the rest relaxed at each angle, atoms numbered as in the SMILES, hydrogens last, ±0.4 kJ/mol)

C1-C2-C6-C7 angle (degrees): relative energy (kJ/mol)
-150: 0
-120: 7
-90: 16
-60: 13
-30: 10
0: 13
30: 8
60: 1
90: 2
120: 11
150: 14
180: 4